# Conformers (calculated, gas phase, atoms numbered as in the SMILES, hydrogens last, machine-learned potential, ±0.1 kcal/mol)

## FC(F)Cc1ccccc1

| conformer | shape | energy above the lowest (kcal/mol) |
| --- | --- | --- |
| 1 | F1-C2-C4-C5 176°; C2-C4-C5-C6 84° | 0.00 |
| 2 | F1-C2-C4-C5 -60°; C2-C4-C5-C6 179° | 2.84 |

## C=C[C@@H](C#N)COC(F)(F)F

| conformer | shape | energy above the lowest (kcal/mol) |
| --- | --- | --- |
| 1 | C1-C2-C3-C4 -2°; C2-C3-C6-O7 63°; C3-C6-O7-C8 -175°; C6-O7-C8-F9 -59° | 0.00 |
| 2 | C1-C2-C3-C4 -5°; C2-C3-C6-O7 170°; C3-C6-O7-C8 174°; C6-O7-C8-F9 178° | 0.32 |
| 3 | C1-C2-C3-C4 -1°; C2-C3-C6-O7 -61°; C3-C6-O7-C8 179°; C6-O7-C8-F9 180° | 0.93 |
| 4 | C1-C2-C3-C4 124°; C2-C3-C6-O7 66°; C3-C6-O7-C8 -173°; C6-O7-C8-F9 -178° | 0.94 |
| 5 | C1-C2-C3-C4 125°; C2-C3-C6-O7 60°; C3-C6-O7-C8 98°; C6-O7-C8-F9 -177° | 1.27 |

## FC(F)(F)C/C=C/CCl

| conformer | shape | energy above the lowest (kcal/mol) |
| --- | --- | --- |
| 1 | F1-C2-C5-C6 178°; C2-C5-C6-C7 120°; C6-C7-C8-Cl9 -117° | 0.00 |
| 2 | F1-C2-C5-C6 -59°; C2-C5-C6-C7 -124°; C6-C7-C8-Cl9 -121° | 0.31 |
| 3 | F1-C2-C5-C6 -180°; C2-C5-C6-C7 -1°; C6-C7-C8-Cl9 117° | 1.71 |

## FC(F)(F)C/C=C\CCl

| conformer | shape | energy above the lowest (kcal/mol) |
| --- | --- | --- |
| 1 | F1-C2-C5-C6 -64°; C2-C5-C6-C7 98°; C6-C7-C8-Cl9 108° | 0.00 |
| 2 | F1-C2-C5-C6 61°; C2-C5-C6-C7 -127°; C6-C7-C8-Cl9 119° | 0.69 |

## CC[C@@H](O)/C=C\C(=O)c1ccc(F)cc1

| conformer | shape | energy above the lowest (kcal/mol) |
| --- | --- | --- |
| 1 | C1-C2-C3-O4 63°; C2-C3-O4-H22 -170°; C2-C3-C5-C6 164°; C5-C6-C7-O8 27°; C6-C7-C9-C10 14°; hydrogen bond O4-H···O8 1.99 Å | 0.00 |
| 2 | C1-C2-C3-O4 64°; C2-C3-O4-H22 -171°; C2-C3-C5-C6 161°; C5-C6-C7-O8 30°; C6-C7-C9-C10 -166°; hydrogen bond O4-H···O8 2.02 Å | 0.01 |
| 3 | C1-C2-C3-O4 175°; C2-C3-O4-H22 -170°; C2-C3-C5-C6 161°; C5-C6-C7-O8 29°; C6-C7-C9-C10 -166°; hydrogen bond O4-H···O8 2.05 Å | 0.21 |
| 4 | C1-C2-C3-O4 -54°; C2-C3-O4-H22 -169°; C2-C3-C5-C6 165°; C5-C6-C7-O8 25°; C6-C7-C9-C10 -166°; hydrogen bond O4-H···O8 1.97 Å | 0.81 |

## C=Cc1nc(N)ccc1/C=C/c1ccc(C(C)=O)cc1

| conformer | shape | energy above the lowest (kcal/mol) |
| --- | --- | --- |
| 1 | C1-C2-C3-N4 10°; N4-C5-N6-H24 18°; C8-C9-C10-C11 30°; C10-C11-C12-C13 14°; C14-C15-C16-C17 1° | 0.00 |
| 2 | C1-C2-C3-N4 -6°; N4-C5-N6-H24 18°; C8-C9-C10-C11 -26°; C10-C11-C12-C13 1°; C14-C15-C16-C17 -179° | 0.09 |
| 3 | C1-C2-C3-N4 146°; N4-C5-N6-H24 -155°; C8-C9-C10-C11 -32°; C10-C11-C12-C13 171°; C14-C15-C16-C17 179° | 0.78 |
| 4 | C1-C2-C3-N4 145°; N4-C5-N6-H24 -18°; C8-C9-C10-C11 -31°; C10-C11-C12-C13 176°; C14-C15-C16-C17 1° | 0.78 |
| 5 | C1-C2-C3-N4 145°; N4-C5-N6-H24 -18°; C8-C9-C10-C11 -32°; C10-C11-C12-C13 165°; C14-C15-C16-C17 -1° | 0.79 |